**Bond dissociation enthalpy by substituent, calculated (gas phase, 298.15 K, ±0.6 kcal/mol)**

{"substituent": "tert-butyl", "molecule": "CC(C)c1cccc(C(C)(C)C)c1", "product": "CC(C)c1c[c]cc(C(C)(C)C)c1 + [H]", "bond_dissociation_enthalpy_kcal_per_mol": 112.1}
{"substituent": "cyano", "molecule": "CC(C)c1cccc(C#N)c1", "product": "CC(C)c1c[c]cc(C#N)c1 + [H]", "bond_dissociation_enthalpy_kcal_per_mol": 113.1}
{"substituent": "methoxy", "molecule": "COc1cccc(C(C)C)c1", "product": "COc1c[c]cc(C(C)C)c1 + [H]", "bond_dissociation_enthalpy_kcal_per_mol": 112.2}
{"substituent": "carbamoyl", "molecule": "CC(C)c1cccc(C(N)=O)c1", "product": "CC(C)c1c[c]cc(C(N)=O)c1 + [H]", "bond_dissociation_enthalpy_kcal_per_mol": 112.7}
{"substituent": "chloro", "molecule": "CC(C)c1cccc(Cl)c1", "product": "CC(C)c1c[c]cc(Cl)c1 + [H]", "bond_dissociation_enthalpy_kcal_per_mol": 112.7}
{"substituent": "methyl", "molecule": "Cc1cccc(C(C)C)c1", "product": "Cc1c[c]cc(C(C)C)c1 + [H]", "bond_dissociation_enthalpy_kcal_per_mol": 112.2}
{"substituent": "nitro", "molecule": "CC(C)c1cccc([N+](=O)[O-])c1", "product": "CC(C)c1c[c]cc([N+](=O)[O-])c1 + [H]", "bond_dissociation_enthalpy_kcal_per_mol": 113.3}
{"substituent": "methylsulfonyl", "molecule": "CC(C)c1cccc(S(C)(=O)=O)c1", "product": "CC(C)c1c[c]cc(S(C)(=O)=O)c1 + [H]", "bond_dissociation_enthalpy_kcal_per_mol": 113.0}
{"substituent": "mercapto", "molecule": "CC(C)c1cccc(S)c1", "product": "CC(C)c1c[c]cc(S)c1 + [H]", "bond_dissociation_enthalpy_kcal_per_mol": 112.4}
{"substituent": "trifluoromethyl", "molecule": "CC(C)c1cccc(C(F)(F)F)c1", "product": "CC(C)c1c[c]cc(C(F)(F)F)c1 + [H]", "bond_dissociation_enthalpy_kcal_per_mol": 113.1}
{"substituent": "acetamido", "molecule": "CC(=O)Nc1cccc(C(C)C)c1", "product": "CC(=O)Nc1c[c]cc(C(C)C)c1 + [H]", "bond_dissociation_enthalpy_kcal_per_mol": 112.6}
{"substituent": "ethynyl", "molecule": "C#Cc1cccc(C(C)C)c1", "product": "C#Cc1c[c]cc(C(C)C)c1 + [H]", "bond_dissociation_enthalpy_kcal_per_mol": 112.7}
{"substituent": "hydroxy", "molecule": "CC(C)c1cccc(O)c1", "product": "CC(C)c1c[c]cc(O)c1 + [H]", "bond_dissociation_enthalpy_kcal_per_mol": 112.5}
{"substituent": "bromo", "molecule": "CC(C)c1cccc(Br)c1", "product": "CC(C)c1c[c]cc(Br)c1 + [H]", "bond_dissociation_enthalpy_kcal_per_mol": 112.6}
{"substituent": "carboxy", "molecule": "CC(C)c1cccc(C(=O)O)c1", "product": "CC(C)c1c[c]cc(C(=O)O)c1 + [H]", "bond_dissociation_enthalpy_kcal_per_mol": 112.8}
{"substituent": "formyl", "molecule": "CC(C)c1cccc(C=O)c1", "product": "CC(C)c1c[c]cc(C=O)c1 + [H]", "bond_dissociation_enthalpy_kcal_per_mol": 112.8}
{"substituent": "phenyl", "molecule": "CC(C)c1cccc(-c2ccccc2)c1", "product": "CC(C)c1c[c]cc(-c2ccccc2)c1 + [H]", "bond_dissociation_enthalpy_kcal_per_mol": 112.4}
{"substituent": "ethyl", "molecule": "CCc1cccc(C(C)C)c1", "product": "CCc1c[c]cc(C(C)C)c1 + [H]", "bond_dissociation_enthalpy_kcal_per_mol": 112.2}
{"substituent": "acetyl", "molecule": "CC(=O)c1cccc(C(C)C)c1", "product": "CC(=O)c1c[c]cc(C(C)C)c1 + [H]", "bond_dissociation_enthalpy_kcal_per_mol": 112.7}
{"substituent": "acetoxy", "molecule": "CC(=O)Oc1cccc(C(C)C)c1", "product": "CC(=O)Oc1c[c]cc(C(C)C)c1 + [H]", "bond_dissociation_enthalpy_kcal_per_mol": 112.8}
{"substituent": "methoxycarbonyl", "molecule": "COC(=O)c1cccc(C(C)C)c1", "product": "COC(=O)c1c[c]cc(C(C)C)c1 + [H]", "bond_dissociation_enthalpy_kcal_per_mol": 112.7}
{"substituent": "cyclopropyl", "molecule": "CC(C)c1cccc(C2CC2)c1", "product": "CC(C)c1c[c]cc(C2CC2)c1 + [H]", "bond_dissociation_enthalpy_kcal_per_mol": 112.2}
{"substituent": "aminomethyl", "molecule": "CC(C)c1cccc(CN)c1", "product": "CC(C)c1c[c]cc(CN)c1 + [H]", "bond_dissociation_enthalpy_kcal_per_mol": 112.3}
{"substituent": "vinyl", "molecule": "C=Cc1cccc(C(C)C)c1", "product": "C=Cc1c[c]cc(C(C)C)c1 + [H]", "bond_dissociation_enthalpy_kcal_per_mol": 112.4}
{"substituent": "isopropyl", "molecule": "CC(C)c1cccc(C(C)C)c1", "product": "CC(C)c1c[c]cc(C(C)C)c1 + [H]", "bond_dissociation_enthalpy_kcal_per_mol": 112.3}
{"substituent": "amino", "molecule": "CC(C)c1cccc(N)c1", "product": "CC(C)c1c[c]cc(N)c1 + [H]", "bond_dissociation_enthalpy_kcal_per_mol": 112.2}
{"substituent": "H", "molecule": "isopropylbenzene (CC(C)c1ccccc1)", "product": "CC(C)c1c[c]ccc1 + [H]", "bond_dissociation_enthalpy_kcal_per_mol": 112.3}
{"substituent": "fluoro", "molecule": "CC(C)c1cccc(F)c1", "product": "CC(C)c1c[c]cc(F)c1 + [H]", "bond_dissociation_enthalpy_kcal_per_mol": 112.8}
{"substituent": "dimethylamino", "molecule": "CC(C)c1cccc(N(C)C)c1", "product": "CC(C)c1c[c]cc(N(C)C)c1 + [H]", "bond_dissociation_enthalpy_kcal_per_mol": 112.0}
{"substituent": "hydroxymethyl", "molecule": "CC(C)c1cccc(CO)c1", "product": "CC(C)c1c[c]cc(CO)c1 + [H]", "bond_dissociation_enthalpy_kcal_per_mol": 112.4}
{"substituent": "benzyl", "molecule": "CC(C)c1cccc(Cc2ccccc2)c1", "product": "CC(C)c1c[c]cc(Cc2ccccc2)c1 + [H]", "bond_dissociation_enthalpy_kcal_per_mol": 112.2}
{"substituent": "methylthio", "molecule": "CSc1cccc(C(C)C)c1", "product": "CSc1c[c]cc(C(C)C)c1 + [H]", "bond_dissociation_enthalpy_kcal_per_mol": 112.2}